## Computed isomers (isolated molecules, 298.15 K, machine-learned potential, ±0.011 eV)

### C12H21OPS

isomer: relative enthalpy (eV)
- CC(=O)[C@]12CC[C@H]1[C@H](S)CC[C@H]2P(C)C: 0.038
- CC(=O)[C@]12CC[C@H]1[C@@H](S)CC[C@H]2P(C)C: 0.124
- CC(=O)[C@]12CC[C@H]1[C@@H](S)CC[C@@H]2P(C)C: 0.000
- CC(=O)[C@]12CC[C@H]1[C@H](S)CC[C@@H]2P(C)C: 0.035

### C11H13F3O2

- Cc1ccc([C@H](O)[C@H](O)CC(F)(F)F)cc1: 0.000
- Cc1ccc([C@H](O)[C@@H](O)CC(F)(F)F)cc1: 0.018

### C12H9F3N4O4S

- O=C(COc1ccccn1)N(/C=N/O)c1csnc1OC(F)(F)F: 0.000
- O=C(COc1ccccn1)N(/C=N\O)c1csnc1OC(F)(F)F: 0.049

### C7H12N4O2

- C[C@H](COC/C=N\O)c1nc[nH]n1: 0.000
- C[C@H](COC/C=N/O)c1nc[nH]n1: 0.008